**Isomers of C8H13N2O3P (calculated, gas phase, 298.15 K, ±0.01 eV)**

isomer: enthalpy above the lowest of these (eV)
- CC(=O)N[C@@H]1C(=O)NC(=O)[C@H]1P(C)C: 0.017
- CC(=O)N[C@@H]1C(=O)NC(=O)[C@@H]1P(C)C: 0.000